# Geometry, computed (isolated molecules, Å, at the energy minimum)

40
C12H21N3O2SSi
H -2.862 1.054 -1.883
C 0.315 -0.651 1.075
H 0.364 -0.952 2.124
C -0.645 -2.135 -0.767
Si -2.266 -1.179 -1.071
H 2.133 -0.196 -1.190
H -3.397 -3.103 -2.123
H -2.603 -2.108 -3.330
C 2.227 4.015 1.202
C 1.490 0.293 0.828
H -0.076 3.039 1.429
H 3.320 2.259 1.748
O 2.645 -0.325 1.375
H 3.122 4.572 0.935
H -3.434 -2.215 0.851
H 1.281 1.515 2.602
H -1.469 1.183 -0.813
H 0.787 0.968 -1.104
N -0.517 -3.219 -1.569
N 0.508 -4.043 -1.457
N 1.421 -3.874 -0.515
H 1.434 4.322 0.521
C 0.330 -1.868 0.195
H -4.133 -1.571 -2.618
C 1.336 -2.819 0.296
H -1.267 0.605 -2.474
H 1.958 4.291 2.224
H -0.606 -0.093 0.934
C -1.920 0.579 -1.600
O 0.050 2.162 1.059
H 2.114 -2.740 1.042
C 2.480 2.521 1.105
C 1.714 0.644 -0.639
H 3.414 0.055 0.932
H -4.234 -0.730 0.340
C -3.187 -2.074 -2.411
C 1.290 1.649 1.516
H -2.774 -0.647 1.321
S 2.916 2.008 -0.606
C -3.260 -1.193 0.512

Structure: C[C@@H]1SC[C@](O)(Cc2cnnnc2[Si](C)(C)C)[C@@H]1O

16
C5H6F3NO
F 2.831 0.490 2.055
H 0.303 0.238 2.324
H -0.048 1.009 -1.026
N -3.479 1.098 -0.478
H 0.540 -0.622 -1.398
O -0.267 -0.373 0.496
H 0.655 1.406 1.029
H -1.811 -1.476 -1.219
F 2.118 -1.476 1.521
H -1.583 -0.329 -2.538
C -1.595 -0.435 -1.454
C 2.046 -0.184 1.210
C 0.628 0.345 1.292
C -2.659 0.407 -0.909
F 2.561 -0.041 -0.020
C -0.240 -0.058 -0.885

Structure: N#CCCOCC(F)(F)F

22
C8H10N2O2
H -1.137 0.909 -1.115
O -2.120 3.299 -0.644
H 0.804 -3.602 1.981
H 0.106 2.887 -1.659
H -0.653 0.741 1.547
H 1.026 2.681 -0.312
C 0.331 -0.632 0.413
N -0.109 0.662 0.702
C 0.349 -1.589 1.433
H 0.821 -0.241 -1.641
C -0.616 1.494 -0.346
C -1.660 2.424 0.266
C 0.782 -0.987 -0.860
C 1.237 -3.235 -0.091
O -2.043 2.398 1.406
H 1.587 -4.238 -0.285
H -2.777 3.847 -0.196
N 0.470 2.202 -1.010
H 0.007 -1.316 2.424
H 1.574 -2.542 -2.092
C 1.225 -2.283 -1.102
C 0.799 -2.876 1.181

Structure: N[C@@H](Nc1ccccc1)C(=O)O

22
C8H8FNO3S
H 2.471 -2.174 0.712
C -2.051 1.180 -1.192
O 1.168 0.975 2.812
H 3.855 -1.246 0.040
H -1.670 3.179 -0.520
C -0.812 -0.571 -0.079
C -0.488 1.744 0.550
C -1.427 2.133 -0.404
H 2.841 0.744 0.844
S 1.029 -0.091 1.880
H -0.575 -1.618 0.060
C -0.184 0.396 0.698
H -0.004 2.472 1.186
H -2.782 1.457 -1.939
N 2.464 -0.161 1.082
C -2.415 -1.202 -1.857
F 2.145 -1.170 -0.997
O -3.240 -0.952 -2.704
O 0.741 -1.430 2.271
H -2.106 -2.241 -1.652
C 2.787 -1.251 0.236
C -1.746 -0.173 -1.027

Structure: O=Cc1cccc(S(=O)(=O)NCF)c1

58
C17H36N2OSSi
N 1.717 4.873 -1.964
H 0.615 1.063 -2.936
H 0.370 2.993 -4.468
C 0.902 3.108 -3.520
H 1.528 7.073 -3.038
H -2.184 -0.653 3.420
H 0.750 -5.962 2.757
C -0.248 -5.963 3.197
H -3.189 -4.596 3.793
C 0.385 3.373 -0.392
C -0.955 -3.319 1.794
H -0.184 -1.591 -0.432
H -3.913 -4.659 2.184
H -0.535 -7.002 3.369
C -1.540 -6.000 0.430
C 0.374 2.054 -2.551
H -0.188 -5.466 4.166
H -2.172 -5.471 -0.285
H 1.957 2.909 -3.739
C -1.131 -0.824 3.201
C 1.098 5.510 -4.225
H 2.258 0.344 0.296
C 0.571 -1.804 0.329
H -3.517 -6.155 3.027
H -1.954 -7.002 0.559
C 0.606 -0.623 1.303
H 2.109 5.298 -4.586
H 1.249 -0.881 2.151
H -0.890 0.827 1.892
H -0.546 -0.319 3.971
H 0.636 5.501 -0.297
H 0.354 3.170 0.680
S -0.750 -2.584 3.440
H -0.649 3.541 -0.700
C 1.241 0.583 0.631
H -0.549 -6.108 -0.011
C -0.791 -0.260 1.828
H 2.581 4.367 -2.108
H -0.216 4.773 -2.710
H -0.717 2.114 -2.497
H 0.056 7.178 -3.711
C 1.224 4.636 -0.611
H 1.162 -3.478 1.551
C 0.800 4.562 -3.061
H 1.529 -1.851 -0.199
H 2.000 2.136 -1.134
C 0.899 2.137 -1.126
O 0.451 0.951 -0.480
H 2.100 4.605 0.039
Si -1.482 -5.118 2.080
N 1.017 6.925 -3.901
H 0.418 5.298 -5.051
H 1.310 1.410 1.350
C -3.184 -5.132 2.844
H -1.809 -2.838 1.305
H -1.541 -0.578 1.104
H 0.256 -3.893 0.107
C 0.309 -3.180 0.936

Structure: C[Si](C)(C)[C@@H]1CC[C@@H](CO[C@@H]2CCN[C@@H](CN)CC2)CCS1

58
C17H36N2OSSi
C -1.774 -2.255 2.010
C 2.978 -1.859 -0.098
H -4.793 2.149 -0.123
H -3.587 -1.867 3.097
C 2.502 -0.073 1.675
C -2.115 0.367 0.653
H -3.844 -2.622 1.526
H -1.582 2.936 2.592
H -2.951 -2.091 -0.572
N 2.427 0.429 -3.860
H -0.619 -0.156 -0.781
H 3.098 2.071 -2.649
H 2.386 -2.190 1.937
C -3.247 -1.884 2.063
H 1.570 1.321 -2.190
H 3.332 0.332 -4.302
H 2.835 -2.927 -0.268
H 0.582 -3.071 -0.389
N 3.564 0.926 -0.308
C 2.570 1.111 -2.575
H -3.337 2.761 2.562
H -3.862 1.983 -1.610
H -2.230 -0.019 -1.473
H 0.602 -3.461 1.340
H -4.040 3.568 -0.858
H -2.576 4.185 1.841
C -1.672 -0.388 -0.607
H 2.508 1.992 1.128
H 4.297 0.001 -1.990
H 0.038 2.766 -0.027
C -1.875 -1.900 -0.557
H -1.020 3.930 -0.822
H -1.168 -1.435 2.392
H 2.730 -1.702 -2.239
H -1.598 -3.715 0.469
H 1.496 -0.897 -1.317
C 0.244 -2.734 0.598
H 3.508 -0.080 2.097
C -0.885 2.870 -0.600
C 2.178 -1.457 1.146
H 4.039 -1.714 0.117
O 0.775 -1.460 0.900
S -3.662 -0.235 1.374
C -2.476 3.108 1.991
H 3.933 1.845 -0.508
H 1.468 1.002 0.120
H 1.856 0.974 -4.490
C 2.571 -1.089 -1.354
C 3.311 0.231 -1.568
Si -2.360 2.222 0.353
C -1.275 -2.678 0.621
C -3.908 2.504 -0.652
H -1.332 0.288 1.412
H -1.478 -2.333 -1.480
C 2.441 1.027 0.624
H -0.755 2.345 -1.548
H -1.615 -3.093 2.695
H 1.796 0.145 2.479

Structure: C[Si](C)(C)[C@@H]1CC[C@@H](CO[C@@H]2CCN[C@H](CN)CC2)CCS1